Geometry and vibrations (computed, gas phase, Å, at the energy minimum):

C#CCC/C(C)=N/C, C7H11N:

Harmonic vibrations (cm^-1): 46, 62, 96, 110, 147, 213, 260, 320, 340, 389, 493, 495, 616, 639, 646, 756, 816, 954, 960, 992, 1062, 1070, 1098, 1102, 1147, 1196, 1231, 1308, 1316, 1397, 1412, 1435, 1471, 1481, 1488, 1490, 1495, 1521, 1718, 2174, 3010, 3028, 3039, 3061, 3072, 3072, 3105, 3114, 3134, 3138, 3465
Zero-point energy: 4.414 eV
Entropy at 298.15 K (vibrations below 60 cm^-1 counted as 60): 411.3 J/(mol K)
Rotational constants (GHz): 5.349, 0.899, 0.785

19
C#CCC/C(C)=N/C
H -1.82 1.95 1.80
H -0.28 2.45 2.52
N -0.09 0.98 1.07
H -0.59 -1.47 -0.78
H -1.40 2.14 -1.13
H 0.54 -0.45 -1.62
H 2.05 -0.47 0.38
C -1.63 1.10 -0.86
C 1.30 -1.25 0.23
H 0.92 -1.49 1.22
C 1.91 -2.43 -0.37
C 0.17 -0.70 -0.63
H -1.80 0.54 -1.77
H 2.84 -4.26 -1.34
H -2.55 1.12 -0.28
C -0.50 0.52 -0.05
C -0.76 2.15 1.60
H -0.72 2.99 0.90
C 2.40 -3.40 -0.89

C#CCC/C(C)=N\C, C7H11N:

Harmonic vibrations (cm^-1): 51, 61, 101, 126, 165, 209, 279, 318, 334, 392, 483, 560, 586, 648, 652, 770, 824, 948, 962, 1005, 1023, 1064, 1097, 1107, 1160, 1195, 1268, 1301, 1325, 1375, 1411, 1435, 1479, 1484, 1488, 1492, 1510, 1525, 1721, 2177, 3018, 3032, 3048, 3064, 3083, 3086, 3093, 3120, 3131, 3156, 3464
Zero-point energy: 4.427 eV
Entropy at 298.15 K (vibrations below 60 cm^-1 counted as 60): 408.6 J/(mol K)
Rotational constants (GHz): 3.515, 1.090, 0.888

19
C#CCC/C(C)=N\C
H -0.85 -0.54 -0.97
H -0.66 1.57 2.72
C -0.97 -2.00 1.09
C -0.33 0.29 -0.49
H -1.89 -2.10 0.51
C 1.18 0.16 -0.75
C 1.49 0.14 -2.17
H 1.55 -0.75 -0.28
H -0.13 -2.21 0.42
C -0.62 0.32 0.99
C -0.56 1.67 1.65
H -1.35 2.31 1.26
H -0.69 1.21 -0.95
H 1.70 0.99 -0.27
H 0.39 2.17 1.42
H 1.92 0.11 -4.40
N -0.89 -0.69 1.72
H -0.99 -2.76 1.86
C 1.71 0.13 -3.36

Cc1cccc(NC(=O)N(C=O)C2(Cl)CC2)c1NO, C12H14ClN3O3:

Harmonic vibrations (cm^-1): 26, 36, 56, 68, 90, 110, 116, 136, 162, 180, 198, 232, 236, 259, 285, 302, 309, 320, 368, 392, 426, 444, 456, 496, 510, 523, 556, 571, 600, 657, 719, 733, 747, 771, 772, 785, 796, 832, 884, 912, 918, 926, 952, 957, 993, 999, 1018, 1042, 1058, 1066, 1073, 1095, 1105, 1117, 1189, 1191, 1220, 1231, 1252, 1286, 1303, 1313, 1350, 1363, 1405, 1417, 1446, 1464, 1472, 1474, 1502, 1505, 1512, 1529, 1601, 1643, 1664, 1738, 1800, 3032, 3058, 3095, 3131, 3153, 3171, 3180, 3200, 3250, 3252, 3269, 3500, 3546, 3761
Zero-point energy: 6.996 eV
Entropy at 298.15 K (vibrations below 60 cm^-1 counted as 60): 574.9 J/(mol K)
Rotational constants (GHz): 0.741, 0.189, 0.164

33
Cc1cccc(NC(=O)N(C=O)C2(Cl)CC2)c1NO
C 2.13 0.19 -2.78
H 0.06 -2.53 -0.92
H 2.34 2.29 -1.39
O -1.13 -1.88 0.88
H -3.56 -1.26 1.72
C 0.75 -0.50 -0.90
H 0.42 0.84 0.61
N 0.18 -0.09 0.31
C 0.63 -1.78 -1.44
C 2.02 -1.10 -3.30
C -3.27 -1.35 2.75
Cl -0.99 -1.51 4.33
C -0.72 -0.76 1.05
C 1.50 0.48 -1.57
H -3.51 -0.23 4.67
C -1.99 -0.69 3.14
O -0.29 2.10 1.77
H -1.40 1.65 3.39
H 3.22 0.88 -4.49
O 0.41 2.53 -1.17
C -0.94 1.34 2.45
C 1.27 -2.06 -2.64
H 2.32 2.15 -3.66
H 2.50 -1.33 -4.23
C 2.92 1.25 -3.51
H -3.47 -2.31 3.21
H 0.13 2.75 -0.28
N 1.61 1.75 -0.94
N -1.24 0.02 2.16
H -3.63 0.80 3.17
C -3.29 -0.12 3.62
H 3.82 1.53 -2.97
H 1.18 -3.05 -3.06

NS(=O)(=O)[C@@H]1NC[C@@H](Br)[C@H]1B(O)O, C4H10BBrN2O4S:

Harmonic vibrations (cm^-1): 37, 71, 77, 105, 122, 146, 166, 209, 252, 287, 297, 314, 370, 398, 422, 472, 517, 544, 560, 569, 610, 628, 658, 746, 752, 779, 853, 880, 925, 946, 968, 1000, 1011, 1037, 1092, 1120, 1126, 1136, 1171, 1178, 1208, 1240, 1269, 1276, 1318, 1339, 1367, 1383, 1410, 1450, 1471, 1503, 1582, 2985, 3045, 3084, 3138, 3156, 3537, 3567, 3654, 3697, 3852
Zero-point energy: 4.716 eV
Entropy at 298.15 K (vibrations below 60 cm^-1 counted as 60): 488.5 J/(mol K)
Rotational constants (GHz): 0.863, 0.378, 0.303

23
NS(=O)(=O)[C@@H]1NC[C@@H](Br)[C@H]1B(O)O
Br -1.61 -0.38 -2.66
H -2.06 1.55 0.59
C -1.70 1.37 -0.43
O 1.00 -2.69 0.02
O -1.22 -3.04 -0.64
N -0.26 1.65 -0.49
S 1.44 0.60 1.25
H 1.13 0.13 -1.01
C -0.64 -0.69 0.03
O 0.60 0.97 2.34
H -0.01 1.96 -1.42
H -2.78 -0.57 -0.48
H -2.24 2.01 -1.12
C -1.83 -0.11 -0.73
H 2.08 2.73 1.15
H 3.38 1.65 1.08
H -0.91 -3.94 -0.72
N 2.42 1.84 0.82
C 0.43 0.40 -0.21
O 2.30 -0.55 1.35
H 1.61 -2.07 0.43
B -0.23 -2.20 -0.22
H -0.93 -0.62 1.09

NS(=O)(=O)[C@@H]1NC[C@H](Br)[C@@H]1B(O)O, C4H10BBrN2O4S:

Harmonic vibrations (cm^-1): 62, 74, 96, 116, 146, 162, 172, 183, 215, 236, 305, 310, 370, 396, 420, 447, 470, 507, 525, 572, 597, 619, 638, 662, 744, 775, 837, 851, 905, 962, 972, 1023, 1035, 1048, 1076, 1082, 1111, 1147, 1174, 1191, 1237, 1246, 1283, 1292, 1316, 1335, 1379, 1388, 1415, 1443, 1450, 1525, 1578, 3022, 3072, 3078, 3088, 3134, 3551, 3584, 3675, 3809, 3849
Zero-point energy: 4.710 eV
Entropy at 298.15 K (vibrations below 60 cm^-1 counted as 60): 488.4 J/(mol K)
Rotational constants (GHz): 1.114, 0.320, 0.284

23
NS(=O)(=O)[C@@H]1NC[C@H](Br)[C@@H]1B(O)O
B -1.34 0.24 -0.92
C 0.70 1.71 1.01
C 0.25 0.45 -0.97
N 1.10 0.31 1.27
O 1.39 -2.71 1.16
S 0.46 -2.07 0.28
H 2.07 -0.61 -0.41
O 0.15 -2.65 -0.99
H -1.71 -2.34 0.64
O -2.12 1.10 -0.22
H -1.32 -1.41 -1.97
O -1.94 -0.75 -1.63
H -3.05 0.88 -0.31
H 0.58 0.24 -1.99
H -0.89 -1.83 2.04
Br -0.10 3.37 -1.24
H -0.32 1.88 1.34
N -0.96 -1.80 1.04
H 2.01 0.25 1.70
C 1.07 -0.42 0.00
H 1.82 1.93 -0.82
C 0.78 1.81 -0.51
H 1.36 2.41 1.51

NS(=O)(=O)[C@@H]1NC[C@H](Br)[C@H]1B(O)O, C4H10BBrN2O4S:

Harmonic vibrations (cm^-1): 43, 57, 75, 96, 144, 156, 198, 206, 228, 250, 318, 338, 376, 406, 444, 464, 478, 522, 547, 574, 578, 634, 668, 744, 762, 772, 824, 872, 911, 956, 972, 1030, 1038, 1079, 1081, 1107, 1123, 1137, 1173, 1182, 1201, 1239, 1272, 1313, 1334, 1342, 1369, 1400, 1407, 1456, 1461, 1515, 1591, 3025, 3042, 3060, 3114, 3131, 3533, 3589, 3654, 3709, 3848
Zero-point energy: 4.722 eV
Entropy at 298.15 K (vibrations below 60 cm^-1 counted as 60): 489.5 J/(mol K)
Rotational constants (GHz): 0.839, 0.343, 0.283

23
NS(=O)(=O)[C@@H]1NC[C@H](Br)[C@H]1B(O)O
H -2.73 0.61 0.23
H -0.44 0.31 -1.72
H 2.15 -0.96 0.88
N -0.50 -2.73 0.23
Br 1.83 1.45 2.41
H -0.36 -0.06 1.29
C -0.12 0.60 0.45
H 1.64 -0.42 -1.93
O -0.71 3.05 0.42
O -1.22 -2.23 -2.07
O -2.41 -1.23 -0.13
C -0.09 -0.24 -0.84
B -1.18 1.78 0.40
C 2.10 -0.21 0.08
H -0.55 -2.48 1.20
S -1.20 -1.66 -0.77
H -1.43 3.70 0.37
H 0.42 -3.02 -0.09
N 1.28 -0.71 -1.03
O -2.51 1.55 0.30
H 1.57 1.90 0.00
C 1.35 1.01 0.59
H 3.11 0.00 -0.25